**Geometry and vibrations of CSCc1ccc(C)cc1, C9H12S (computed, isolated molecules, Å, at the energy minimum)**

22
C9H12S
C 0.7582 2.7997 -1.4452
S 1.0723 3.1478 0.2911
C 1.7327 1.5359 0.7956
C 0.7711 0.4020 0.5957
C -0.3912 0.3040 1.3618
C -1.2805 -0.7422 1.1672
C -1.0453 -1.7187 0.1962
C -2.0312 -2.8288 -0.0333
C 0.1126 -1.6161 -0.5687
C 1.0093 -0.5693 -0.3716
H 1.6825 2.5509 -1.9639
H 0.3415 3.7059 -1.8779
H 0.0421 1.9878 -1.5538
H 1.9794 1.6597 1.8498
H 2.6602 1.3485 0.2543
H -0.5989 1.0580 2.1101
H -2.1719 -0.8068 1.7781
H -2.5265 -3.1122 0.8939
H -1.5418 -3.7103 -0.4435
H -2.8035 -2.5202 -0.7388
H 0.3209 -2.3629 -1.3241
H 1.9081 -0.5127 -0.9728

Vibrational wavenumbers, cm⁻¹: 24, 34, 60, 102, 166, 182, 262, 293, 342, 379, 413, 472, 532, 650, 692, 731, 746, 776, 833, 846, 851, 872, 960, 978, 983, 1000, 1014, 1040, 1065, 1128, 1177, 1202, 1229, 1244, 1275, 1327, 1348, 1357, 1418, 1442, 1469, 1476, 1491, 1497, 1502, 1554, 1624, 1665, 3038, 3039, 3051, 3105, 3107, 3126, 3127, 3146, 3165, 3168, 3182, 3186
Zero-point energy: 485.4 kJ/mol
Entropy at 298.15 K (vibrations below 60 cm^-1 counted as 60): 433.4 J/(mol K)
Rotational constants (GHz): 2.752, 0.587, 0.563